## Calculated proton affinities (gas phase, 298.15 K, from a machine-learned potential, ±0.5 kcal/mol)

### CC(=O)NC1CCN(Cl)CC1

| ion formed | atom | proton affinity (kcal/mol) |
| --- | --- | --- |
| CC(=[OH+])NC1CCN(Cl)CC1 | O | 213.3 |

### CC(=O)NC1CCN(N(C)C)CC1

| ion formed | atom | proton affinity (kcal/mol) |
| --- | --- | --- |
| CC(=O)NC1CC[NH+](N(C)C)CC1 | N | 233.3 |
| CC(=O)NC1CCN([NH+](C)C)CC1 | N | 229.9 |
| CC(=[OH+])NC1CCN(N(C)C)CC1 | O | 222.4 |

### CC(=O)NC1CCN(O)CC1

| ion formed | atom | proton affinity (kcal/mol) |
| --- | --- | --- |
| CC(=[OH+])NC1CCN(O)CC1 | O | 216.5 |

### CC(=O)NC1CCN(OC(C)=O)CC1

| ion formed | atom | proton affinity (kcal/mol) |
| --- | --- | --- |
| CC(=O)NC1CC[NH+](OC(C)=O)CC1 | N | 227.4 |
| CC(=O)NC1CCN(OC(C)=[OH+])CC1 | O | 214.1 |
| CC(=O)NC1CCN([OH+]C(C)=O)CC1 | O | 186.5 |

### CC(=O)NC1CCN(S)CC1

| ion formed | atom | proton affinity (kcal/mol) |
| --- | --- | --- |
| CC(=[OH+])NC1CCN(S)CC1 | O | 215.5 |
| CC(=O)NC1CCN([SH2+])CC1 | S | 187.2 |

### CC(=O)NC1CCN([N+](=O)[O-])CC1

| ion formed | atom | proton affinity (kcal/mol) |
| --- | --- | --- |
| CC(=[OH+])NC1CCN([N+](=O)[O-])CC1 | O | 210.8 |
| CC(=O)NC1CC[NH+]([N+](=O)[O-])CC1 | N | 208.4 |